Bond strengths of CSC(C)CCF (calculated, isolated molecules, 298.15 K, ±0.4 kcal/mol)

bond: radicals formed | bond dissociation enthalpy (kcal/mol)
- C-S: C[S] + C[CH]CCF | 72.0
- C-S: [CH3] + CC([S])CCF | 73.5
- C-C: CS[CH]CCF + [CH3] | 82.5
- C-C: C[CH]SC + [CH2]CF | 83.1
- C-C: [CH2]C(C)SC + [CH2]F | 91.0
- C-H: CS[C](C)CCF + [H] | 92.6
- C-H: [CH2]SC(C)CCF + [H] | 93.6
- C-H: CSC(C)[CH]CF + [H] | 99.2
- C-H: CSC(C)C[CH]F + [H] | 99.8
- C-H: [CH2]C(CCF)SC + [H] | 100.7
- C-F: [CH2]CC(C)SC + [F] | 113.3